# Electron affinities of radicals (computed, gas phase, 298.15 K, from a machine-learned potential, ±0.8 kcal/mol)

| radical | anion | electron affinity (kcal/mol) |
| --- | --- | --- |
| [CH2]C(=O)C(NS(=O)(=O)c1conn1)c1nc(SCCC)nnc1S | [CH2-]C(=O)C(NS(=O)(=O)c1conn1)c1nc(SCCC)nnc1S | 76.8 |
| CCCSc1nnc([S])c(C(NS(=O)(=O)c2conn2)C(C)=O)n1 | CCCSc1nnc([S-])c(C(NS(=O)(=O)c2conn2)C(C)=O)n1 | 85.2 |
| CCCSc1nnc(S)c([C](NS(=O)(=O)c2conn2)C(C)=O)n1 | CCCSc1nnc(S)c([C-](NS(=O)(=O)c2conn2)C(C)=O)n1 | 88.3 |
| CCCSc1nnc(S)c(C([N]S(=O)(=O)c2conn2)C(C)=O)n1 | CCCSc1nnc(S)c(C([N-]S(=O)(=O)c2conn2)C(C)=O)n1 | 101.2 |